# Conformers of C[S@](=O)c1ccc(Oc2ccccc2)[nH]1, computed (isolated molecules, atoms numbered as in the SMILES, hydrogens last, from a machine-learned potential, ±0.1 kcal/mol)

| conformer | shape | energy above the lowest (kcal/mol) |
| --- | --- | --- |
| 1 | C1-S2-C4-C5 -86°; C6-C7-O8-C9 99°; C7-O8-C9-C10 -6° | 0.00 |
| 2 | C1-S2-C4-C5 -90°; C6-C7-O8-C9 102°; C7-O8-C9-C10 -8° | 0.02 |
| 3 | C1-S2-C4-C5 -90°; C6-C7-O8-C9 4°; C7-O8-C9-C10 -96° | 0.67 |